Enthalpies of isomers (computed, gas phase, 298.15 K):

C14H24N2OS2 (±0.8 kcal/mol)

isomer                                            ΔH relative to the lowest isomer listed (kcal/mol)
CC[C@@H](CCO)[C@@H]1CCS[C@H]([C@@H](C)c2nncs2)C1  0.0
CC[C@@]1(SCC(C)(C)C)CC[C@@H](Oc2nncs2)C1          2.3
C#CCO[C@@]1(NN)CCS[C@@H]2CCCS[C@H]2C[C@H]1C       61.1

C10H11F2N (±0.2 kcal/mol)

isomer                  ΔH relative to the lowest isomer listed (kcal/mol)
C/N=C(/CC(F)F)c1ccccc1  0.0
C/N=C(\CC(F)F)c1ccccc1  0.2

C6H9FO (±0.18 kcal/mol)

isomer          ΔH relative to the lowest isomer listed (kcal/mol)
CC(=O)CC/C=C\F  0.0
CC(=O)CC/C=C/F  0.7

C6H8Cl2 (±0.18 kcal/mol)

isomer                     ΔH relative to the lowest isomer listed (kcal/mol)
ClC/C=C/[C@@H]1C[C@H]1Cl   0.0
ClC/C=C\[C@@H]1C[C@H]1Cl   1.0
ClC/C=C/[C@@H]1C[C@@H]1Cl  1.0
ClC/C=C\[C@@H]1C[C@@H]1Cl  1.5